Computed geometry and vibrations (isolated molecules, Å, at the energy minimum)

OC[SiH2]OC(F)(F)F, C2H5F3O2Si:

13
OC[SiH2]OC(F)(F)F C2H5F3O2Si
O 1.708 -1.092 -0.770
Si -0.940 -0.385 -0.763
O -0.998 -0.360 0.917
H 1.166 0.905 -1.101
F -0.960 0.502 2.914
C 0.825 -0.112 -1.319
H -1.425 -1.729 -1.087
H 1.794 -0.920 0.170
C -0.453 0.561 1.696
H 0.874 -0.224 -2.403
F -0.637 1.803 1.228
H -1.835 0.659 -1.288
F 0.880 0.393 1.806

Harmonic vibrations (cm^-1): 33, 83, 112, 122, 191, 293, 354, 407, 444, 536, 573, 626, 641, 674, 756, 781, 810, 910, 972, 1012, 1053, 1152, 1185, 1248, 1309, 1350, 1399, 1466, 2275, 2319, 3016, 3080, 3843
Zero-point energy: 2.171 eV
Entropy at 298.15 K (vibrations below 60 cm^-1 counted as 60): 395.0 J/(mol K)
Rotational constants (GHz): 2.789, 1.206, 1.039

OC[SiH2]c1ccc(C(F)(F)F)cc1, C8H9F3OSi:

22
OC[SiH2]c1ccc(C(F)(F)F)cc1 C8H9F3OSi
F 0.835 -3.053 2.868
C -0.422 -1.646 1.465
H -0.119 1.672 0.903
C -0.272 -0.290 1.735
H -0.313 0.654 -3.323
C -0.536 -2.096 0.155
H -0.187 0.051 2.756
H 1.245 3.144 -2.856
C -0.503 -1.177 -0.888
H -0.595 -1.537 -1.904
F -1.129 -3.728 2.307
F -0.903 -2.117 3.720
C -0.242 0.620 0.687
H -0.654 -3.150 -0.047
C 1.213 2.490 -1.979
C -0.360 0.193 -0.643
O 1.150 3.251 -0.768
C -0.410 -2.636 2.591
H 2.108 1.861 -2.004
H -1.515 2.288 -2.013
Si -0.327 1.413 -2.054
H 1.937 3.795 -0.709

Harmonic vibrations (cm^-1): 4, 23, 56, 76, 125, 141, 203, 226, 258, 265, 303, 376, 397, 407, 478, 500, 563, 586, 604, 643, 664, 702, 712, 762, 792, 810, 851, 868, 905, 954, 983, 1000, 1040, 1045, 1084, 1126, 1144, 1178, 1196, 1207, 1217, 1237, 1302, 1350, 1358, 1386, 1422, 1488, 1545, 1609, 1658, 2241, 2254, 3000, 3045, 3176, 3188, 3210, 3211, 3844
Zero-point energy: 4.215 eV
Entropy at 298.15 K (vibrations below 60 cm^-1 counted as 60): 481.5 J/(mol K)
Rotational constants (GHz): 1.780, 0.295, 0.272

O[SiH2]CCl, CH5ClOSi:

9
O[SiH2]CCl CH5ClOSi
Si 0.352 -0.034 0.784
H 1.816 0.057 0.639
C -0.328 -0.690 -0.836
H 0.149 -1.611 -1.163
O -0.328 1.410 1.134
H -1.404 -0.836 -0.814
H -0.010 -0.940 1.884
Cl 0.005 0.554 -2.092
H -0.252 2.090 0.463

Harmonic vibrations (cm^-1): 92, 163, 261, 313, 546, 649, 716, 766, 794, 859, 924, 942, 983, 1124, 1200, 1442, 2259, 2281, 3081, 3148, 3888
Zero-point energy: 1.639 eV
Entropy at 298.15 K (vibrations below 60 cm^-1 counted as 60): 323.6 J/(mol K)
Rotational constants (GHz): 8.735, 2.548, 2.155

O[SiH2]COc1ccccc1, C7H10O2Si:

20
O[SiH2]COc1ccccc1 C7H10O2Si
C -0.670 1.116 2.676
Si 2.069 -1.177 -2.456
C -2.444 0.434 1.212
C -0.156 0.157 0.530
C 0.455 -0.801 -1.573
H -1.854 -0.407 -0.671
H -0.160 -0.103 -2.150
H -0.335 1.540 3.612
C -2.034 0.982 2.418
C -1.513 0.018 0.260
H 2.788 -2.204 -1.678
H -3.497 0.322 0.999
O 2.950 0.193 -2.620
H 1.790 -1.667 -3.815
H 1.326 0.803 1.927
C 0.266 0.707 1.741
H -0.135 -1.709 -1.409
H -2.762 1.300 3.149
H 3.079 0.712 -1.825
O 0.838 -0.216 -0.328

Harmonic vibrations (cm^-1): 44, 45, 80, 133, 204, 233, 256, 327, 409, 420, 514, 557, 597, 622, 702, 712, 739, 766, 808, 832, 841, 864, 901, 923, 950, 978, 986, 997, 1014, 1042, 1061, 1104, 1170, 1191, 1236, 1265, 1316, 1336, 1358, 1477, 1492, 1532, 1638, 1651, 2254, 2280, 2999, 3050, 3185, 3192, 3204, 3212, 3224, 3894
Zero-point energy: 4.204 eV
Entropy at 298.15 K (vibrations below 60 cm^-1 counted as 60): 422.3 J/(mol K)
Rotational constants (GHz): 3.566, 0.499, 0.455